**Bond strengths, computed (isolated molecules, 298.15 K, ±0.5 kcal/mol)**

CSc1cnc(NC(C)=O)nc1:

| bond | radicals formed | bond dissociation enthalpy (kcal/mol) |
| --- | --- | --- |
| C-S | [CH3] (methyl radical) + CC(=O)Nc1ncc([S])cn1 | 65.2 |
| C-S | C[S] + CC(=O)Nc1nc[c]cn1 | 87.9 |
| C-N | CSc1cn[c]nc1 + CC([NH])=O | 112.5 |
| C-N | CSc1cnc([NH])nc1 + C[C]=O (acetyl radical) | 88.1 |
| C-C | CSc1cnc(N[C]=O)nc1 + [CH3] (methyl radical) | 88.7 |
| C-H | [CH2]Sc1cnc(NC(C)=O)nc1 + [H] (hydrogen atom) | 94.0 |
| C-H | CSc1[c]nc(NC(C)=O)nc1 + [H] (hydrogen atom) | 106.1 |
| N-H | CSc1cnc([N]C(C)=O)nc1 + [H] (hydrogen atom) | 102.6 |
| C-H | [CH2]C(=O)Nc1ncc(SC)cn1 + [H] (hydrogen atom) | 97.3 |

CSc1cnc(O)nc1:

| bond | radicals formed | bond dissociation enthalpy (kcal/mol) |
| --- | --- | --- |
| C-S | [CH3] (methyl radical) + Oc1ncc([S])cn1 | 66.3 |
| C-S | C[S] + Oc1nc[c]cn1 | 88.4 |
| C-O | CSc1cn[c]nc1 + [OH] (hydroxyl radical) | 118.3 |
| C-H | [CH2]Sc1cnc(O)nc1 + [H] (hydrogen atom) | 94.6 |
| C-H | CSc1[c]nc(O)nc1 + [H] (hydrogen atom) | 106.9 |
| O-H | CSc1cnc([O])nc1 + [H] (hydrogen atom) | 96.2 |

CSc1cnc(S(C)(=O)=O)nc1:

| bond | radicals formed | bond dissociation enthalpy (kcal/mol) |
| --- | --- | --- |
| C-S | [CH3] (methyl radical) + CS(=O)(=O)c1ncc([S])cn1 | 69.7 |
| C-S | C[S] + CS(=O)(=O)c1nc[c]cn1 | 88.2 |
| C-S | CSc1cn[c]nc1 + C[S](=O)=O | 74.6 |
| C-S | CSc1cnc([S](=O)=O)nc1 + [CH3] (methyl radical) | 74.0 |
| C-H | [CH2]Sc1cnc(S(C)(=O)=O)nc1 + [H] (hydrogen atom) | 95.2 |
| C-H | CSc1[c]nc(S(C)(=O)=O)nc1 + [H] (hydrogen atom) | 106.7 |
| C-H | [CH2]S(=O)(=O)c1ncc(SC)cn1 + [H] (hydrogen atom) | 104.9 |

CSc1cnc([N+](=O)[O-])nc1:

| bond | radicals formed | bond dissociation enthalpy (kcal/mol) |
| --- | --- | --- |
| C-S | [CH3] (methyl radical) + O=[N+]([O-])c1ncc([S])cn1 | 70.1 |
| C-S | C[S] + O=[N+]([O-])c1nc[c]cn1 | 89.5 |
| C-H | [CH2]Sc1cnc([N+](=O)[O-])nc1 + [H] (hydrogen atom) | 95.4 |
| C-H | CSc1[c]nc([N+](=O)[O-])nc1 + [H] (hydrogen atom) | 107.5 |
| C-N | CSc1cn[c]nc1 + O=[N+][O-] | 64.9 |

CSc1cncnc1:

| bond | radicals formed | bond dissociation enthalpy (kcal/mol) |
| --- | --- | --- |
| C-S | [CH3] (methyl radical) + [S]c1cncnc1 | 68.1 |
| C-S | C[S] + [c]1cncnc1 | 86.9 |
| C-H | [CH2]Sc1cncnc1 + [H] (hydrogen atom) | 94.6 |
| C-H | CSc1[c]ncnc1 + [H] (hydrogen atom) | 105.7 |
| C-H | CSc1cn[c]nc1 + [H] (hydrogen atom) | 109.6 |

CSc1ncc(Br)cn1:

| bond | radicals formed | bond dissociation enthalpy (kcal/mol) |
| --- | --- | --- |
| C-S | [CH3] (methyl radical) + [S]c1ncc(Br)cn1 | 77.5 |
| C-S | C[S] + Brc1cn[c]nc1 | 87.2 |
| C-Br | CSc1nc[c]cn1 + [Br] (bromine atom) | 82.6 |
| C-H | [CH2]Sc1ncc(Br)cn1 + [H] (hydrogen atom) | 95.1 |
| C-H | CSc1n[c]c(Br)cn1 + [H] (hydrogen atom) | 107.7 |